Bond dissociation enthalpies, calculated (gas phase, 298.15 K, ±0.5 kcal/mol):

**C=CCCc1cccc(CC)c1**

bond: radicals formed; bond dissociation enthalpy (kcal/mol)
C-C: [CH2]C=C + [CH2]c1cccc(CC)c1; 62.8
C-C: [CH2]c1cccc(CCC=C)c1 + [CH3]; 77.6
C-H: C=C[CH]Cc1cccc(CC)c1 + [H]; 85.7
C-H: C=CCCc1cccc([CH]C)c1 + [H]; 87.4
C-H: C=CC[CH]c1cccc(CC)c1 + [H]; 87.9
C-C: [CH]=C + [CH2]Cc1cccc(CC)c1; 100.8
C-H: [CH2]Cc1cccc(CCC=C)c1 + [H]; 101.7
C-C: C=CCCc1c[c]ccc1 + [CH2]C; 102.0
C-C: [CH2]CC=C + CCc1c[c]ccc1; 102.9
C-H: C=[C]CCc1cccc(CC)c1 + [H]; 107.5
C-H: [CH]=CCCc1cccc(CC)c1 + [H]; 111.0
C-H: C=CCCc1c[c]cc(CC)c1 + [H]; 112.3
C-H: C=CCCc1[c]c(CC)ccc1 + [H]; 112.4
C-H: C=CCCc1[c]ccc(CC)c1 + [H]; 112.7
C-H: C=CCCc1cc[c]c(CC)c1 + [H]; 112.8

**C=CCCc1cccc(CN)c1**

C-C: [CH2]C=C + [CH2]c1cccc(CN)c1; 62.8
C-N: [CH2]c1cccc(CCC=C)c1 + [NH2]; 73.3
C-H: C=CCCc1cccc([CH]N)c1 + [H]; 80.3
C-H: C=C[CH]Cc1cccc(CN)c1 + [H]; 85.9
C-H: C=CC[CH]c1cccc(CN)c1 + [H]; 88.2
C-C: C=CCCc1c[c]ccc1 + [CH2]N; 95.1
N-H: C=CCCc1cccc(C[NH])c1 + [H]; 100.5
C-C: [CH]=C + [CH2]Cc1cccc(CN)c1; 100.9
C-C: [CH2]CC=C + NCc1c[c]ccc1; 103.0
C-H: C=[C]CCc1cccc(CN)c1 + [H]; 107.6
C-H: [CH]=CCCc1cccc(CN)c1 + [H]; 111.0
C-H: C=CCCc1[c]c(CN)ccc1 + [H]; 112.2
C-H: C=CCCc1c[c]cc(CN)c1 + [H]; 112.3
C-H: C=CCCc1cc[c]c(CN)c1 + [H]; 112.7
C-H: C=CCCc1[c]ccc(CN)c1 + [H]; 112.7

**C=CCCc1cccc(Cc2ccccc2)c1**

C-C: [CH2]C=C + [CH2]c1cccc(Cc2ccccc2)c1; 63.3
C-H: C=CCCc1cccc([CH]c2ccccc2)c1 + [H]; 83.6
C-H: C=C[CH]Cc1cccc(Cc2ccccc2)c1 + [H]; 86.4
C-H: C=CC[CH]c1cccc(Cc2ccccc2)c1 + [H]; 88.7
C-C: C=CCCc1c[c]ccc1 + [CH2]c1ccccc1; 91.1
C-C: [CH2]c1cccc(CCC=C)c1 + [c]1ccccc1; 91.2
C-C: [CH]=C + [CH2]Cc1cccc(Cc2ccccc2)c1; 101.3
C-C: [CH2]CC=C + [c]1cccc(Cc2ccccc2)c1; 103.5
C-H: C=[C]CCc1cccc(Cc2ccccc2)c1 + [H]; 108.0
C-H: [CH]=CCCc1cccc(Cc2ccccc2)c1 + [H]; 111.6
C-H: C=CCCc1[c]c(Cc2ccccc2)ccc1 + [H]; 111.9
C-H: C=CCCc1cccc(Cc2c[c]ccc2)c1 + [H]; 112.3
C-H: C=CCCc1c[c]cc(Cc2ccccc2)c1 + [H]; 112.3
C-H: C=CCCc1cccc(Cc2[c]cccc2)c1 + [H]; 112.6
C-H: C=CCCc1[c]ccc(Cc2ccccc2)c1 + [H]; 112.7
C-H: C=CCCc1cc[c]c(Cc2ccccc2)c1 + [H]; 112.8
C-H: C=CCCc1cccc(Cc2cc[c]cc2)c1 + [H]; 112.8